# Bonds broken and formed, computed (gas phase, 298.15 K, bond dissociation enthalpies in kJ/mol, ±2 kJ/mol)

CC(C)(C)N1CCC(Cl)C1 + BrBr -> ClC1CCN(Br)C1 + CC(C)(C)Br
Broken: N-C in CC(C)(C)N1CCC(Cl)C1 310.2, Br-Br in BrBr 192.5
Formed: N-Br in ClC1CCN(Br)C1 183.9, C-Br in CC(C)(C)Br 297.3
ΔH = 502.7 - 481.2 = 21.5 kJ/mol